## Computed effects of one substituent (gas phase, 298.15 K, ±2 kJ/mol)

### Bond dissociation enthalpy

substituent: molecule; product; bond dissociation enthalpy (kJ/mol)
- silyl: FCc1cccc([SiH3])c1; FCc1cc[c]c([SiH3])c1 + [H]; 467
- dimethylphosphoryl: CP(C)(=O)c1cccc(CF)c1; CP(C)(=O)c1[c]ccc(CF)c1 + [H]; 468
- 2-hydroxyethyl: OCCc1cccc(CF)c1; OCCc1[c]ccc(CF)c1 + [H]; 473
- methoxy: COc1cccc(CF)c1; COc1[c]ccc(CF)c1 + [H]; 473
- 2-furyl: FCc1cccc(-c2ccco2)c1; FCc1cc[c]c(-c2ccco2)c1 + [H]; 474
- nitroamino: O=[N+]([O-])Nc1cccc(CF)c1; O=[N+]([O-])Nc1[c]ccc(CF)c1 + [H]; 477
- peroxycarboxy: O=C(OO)c1cccc(CF)c1; O=C(OO)c1[c]ccc(CF)c1 + [H]; 478
- nitrosooxy: O=NOc1cccc(CF)c1; O=NOc1[c]ccc(CF)c1 + [H]; 479
- dimethoxyphosphoryloxy: COP(=O)(OC)Oc1cccc(CF)c1; COP(=O)(OC)Oc1[c]ccc(CF)c1 + [H]; 482
- nitrooxy: O=[N+]([O-])Oc1cccc(CF)c1; O=[N+]([O-])Oc1[c]ccc(CF)c1 + [H]; 483
- fluoro: FCc1cccc(F)c1; FCc1cc[c]c(F)c1 + [H]; 484

### Proton affinity

substituent: molecule; product; proton affinity (kJ/mol)
- nitro: COCNS(=O)(=O)C[N+](=O)[O-]; COCNS(=O)(=[OH+])C[N+](=O)[O-]; 773
- chloro: COCNS(=O)(=O)CCl; COCNS(=O)(=[OH+])CCl; 800
- methylsulfonyl: COCNS(=O)(=O)CS(C)(=O)=O; COCNS(=O)(=[OH+])CS(C)(=O)=O; 810
- bromo: COCNS(=O)(=O)CBr; COCNS(=O)(=[OH+])CBr; 813
- ethynyl: C#CCS(=O)(=O)NCOC; C#CCS(=O)(=[OH+])NCOC; 817
- mercapto: COCNS(=O)(=O)CS; COCNS(=O)(=[OH+])CS; 819
- hydroxy: COCNS(=O)(=O)CO; COCNS(=O)(=[OH+])CO; 821
- formyl: COCNS(=O)(=O)CC=O; COCNS(=O)(=[OH+])CC=O; 823
- carboxy: COCNS(=O)(=O)CC(=O)O; COCNS(=O)(=[OH+])CC(=O)O; 826
- methylthio: COCNS(=O)(=O)CSC; COCNS(=O)(=[OH+])CSC; 828
- H: COCNS(C)(=O)=O; COCNS(C)(=O)=[OH+]; 829
- vinyl: C=CCS(=O)(=O)NCOC; C=CCS(=O)(=[OH+])NCOC; 834
- methyl: CCS(=O)(=O)NCOC; CCS(=O)(=[OH+])NCOC; 838
- amino: COCNS(=O)(=O)CN; COCNS(=O)(=[OH+])CN; 838
- ethyl: CCCS(=O)(=O)NCOC; CCCS(=O)(=[OH+])NCOC; 839
- phenyl: COCNS(=O)(=O)Cc1ccccc1; COCNS(=O)(=[OH+])Cc1ccccc1; 840
- hydroxymethyl: COCNS(=O)(=O)CCO; COCNS(=O)(=[OH+])CCO; 841
- acetyl: COCNS(=O)(=O)CC(C)=O; COCNS(=O)(=[OH+])CC(C)=O; 845
- cyclopropyl: COCNS(=O)(=O)CC1CC1; COCNS(=O)(=[OH+])CC1CC1; 846
- tert-butyl: COCNS(=O)(=O)CC(C)(C)C; COCNS(=O)(=[OH+])CC(C)(C)C; 847